Bonds broken and formed (calculated, isolated molecules, 298.15 K, bond dissociation enthalpies in kcal/mol, ±0.6 kcal/mol):

COC(CO)(Cc1ccc([N+](=O)[O-])cc1)OC + CCl -> COC(C)(Cc1ccc([N+](=O)[O-])cc1)OC + OCCl: ΔH -2.3 kcal/mol
  broken: C-C in COC(CO)(Cc1ccc([N+](=O)[O-])cc1)OC 85.6, C-Cl in CCl 83.6
  formed: C-C in COC(C)(Cc1ccc([N+](=O)[O-])cc1)OC 88.3, C-Cl in OCCl 83.2

COC(CO)(OC)P(C)C + [H][H] -> COC(CO)OC + CPC: ΔH -7.4 kcal/mol
  broken: C-P in COC(CO)(OC)P(C)C 64.7, H-H in [H][H] 104.1
  formed: C-H in COC(CO)OC 96.1, P-H in CPC 80.1